Conformers (calculated, gas phase, atoms numbered as in the SMILES, hydrogens last, machine-learned potential, ±0.004 eV)

C=CC[C@]1(C#N)CC[C@H](O)N[C@@H]1C(F)F:

conformer: shape | relative energy (eV)
- 1: C1-C2-C3-C4 -103°; C2-C3-C4-C5 68°; C8-C9-O10-H26 -178°; N11-C12-C13-F14 -55°; C3 on C4 axial; C5 on C4 equatorial; O10 on C9 equatorial; C13 on C12 equatorial | 0.000
- 2: C1-C2-C3-C4 -22°; C2-C3-C4-C5 66°; C8-C9-O10-H26 -178°; N11-C12-C13-F14 70°; C3 on C4 axial; C5 on C4 equatorial; O10 on C9 equatorial; C13 on C12 equatorial | 0.061
- 3: C1-C2-C3-C4 -131°; C2-C3-C4-C5 -57°; C8-C9-O10-H26 -178°; N11-C12-C13-F14 -172°; C3 on C4 axial; C5 on C4 equatorial; O10 on C9 equatorial; C13 on C12 equatorial | 0.073
- 4: C1-C2-C3-C4 -104°; C2-C3-C4-C5 67°; C8-C9-O10-H26 -178°; N11-C12-C13-F14 -171°; C3 on C4 axial; C5 on C4 equatorial; O10 on C9 equatorial; C13 on C12 equatorial | 0.073
- 5: C1-C2-C3-C4 -113°; C2-C3-C4-C5 -178°; C8-C9-O10-H26 -175°; N11-C12-C13-F14 -51°; C3 on C4 axial; C5 on C4 equatorial; O10 on C9 equatorial; C13 on C12 equatorial | 0.086

C=CC[C@]1(C#N)CC[C@@H](O)N[C@@H]1C(F)F:

- 1: C1-C2-C3-C4 -104°; C2-C3-C4-C5 71°; C8-C9-O10-H26 -173°; N11-C12-C13-F14 -53°; C3 on C4 axial; C5 on C4 equatorial; O10 on C9 axial; C13 on C12 equatorial | 0.000
- 2: C1-C2-C3-C4 -127°; C2-C3-C4-C5 -61°; C8-C9-O10-H26 65°; N11-C12-C13-F14 49°; C3 on C4 equatorial; C5 on C4 axial; O10 on C9 equatorial; C13 on C12 axial | 0.004
- 3: C1-C2-C3-C4 -133°; C2-C3-C4-C5 -46°; C8-C9-O10-H26 -174°; N11-C12-C13-F14 62°; C3 on C4 axial; C5 on C4 equatorial; O10 on C9 axial; C13 on C12 equatorial | 0.026
- 4: C1-C2-C3-C4 -104°; C2-C3-C4-C5 71°; C8-C9-O10-H26 -64°; N11-C12-C13-F14 64°; C3 on C4 axial; C5 on C4 equatorial; O10 on C9 axial; C13 on C12 equatorial | 0.032
- 5: C1-C2-C3-C4 -133°; C2-C3-C4-C5 -46°; C8-C9-O10-H26 -64°; N11-C12-C13-F14 62°; C3 on C4 axial; C5 on C4 equatorial; O10 on C9 axial; C13 on C12 equatorial | 0.055